Acidities (computed, isolated molecules, 298.15 K, ±1.8 kJ/mol)

NC(=O)COC(F)(F)F

ion formed: atom | deprotonation enthalpy (kJ/mol)
- [NH-]C(=O)COC(F)(F)F: N | 1473
- NC(=O)[CH-]OC(F)(F)F: C | 1521

NC(=O)CS

- NC(=O)C[S-]: S | 1426
- [NH-]C(=O)CS: N | 1476
- NC(=O)[CH-]S: C | 1516

NCC(=O)Br

- N[CH-]C(=O)Br: C | 1452

NCC(=O)C1CC1

- N[CH-]C(=O)C1CC1: C | 1527
- NCC(=O)[C-]1CC1: C | 1578
- [NH-]CC(=O)C1CC1: N | 1614